Proton affinities (computed, gas phase, 298.15 K, from a machine-learned potential, ±2 kJ/mol)

**CC(CCS)N[N+](=O)[O-]**

ion formed	atom	proton affinity (kJ/mol)
CC(CCS)[NH2+][N+](=O)[O-]	N	827
CC(CC[SH2+])N[N+](=O)[O-]	S	814

**CC(CCS)S(C)(=O)=O**

ion formed	atom	proton affinity (kJ/mol)
CC(CCS)S(C)(=O)=[OH+]	O	850
CC(CC[SH2+])S(C)(=O)=O	S	844

**CC(CCS)[N+](=O)[O-]**

ion formed	atom	proton affinity (kJ/mol)
CC(CC[SH2+])[N+](=O)[O-]	S	791

**CC(CC[N+](=O)[O-])OS(=O)(=O)O**

ion formed	atom	proton affinity (kJ/mol)
CC(CC[N+](=O)[O-])OS(=O)(O)=[OH+]	O	789

**CC(CC[N+](=O)[O-])OS(C)(=O)=O**

ion formed	atom	proton affinity (kJ/mol)
CC(CC[N+](=O)[O-])OS(C)(=O)=[OH+]	O	837
CC(CC[N+](=O)[O-])[OH+]S(C)(=O)=O	O	787

**CC(CC[N+](=O)[O-])P(C)(C)=O**

ion formed	atom	proton affinity (kJ/mol)
CC(CC[N+](=O)[O-])P(C)(C)=[OH+]	O	940